Conformers (computed, gas phase, atoms numbered as in the SMILES, hydrogens last, ±0.1 kcal/mol)

O/N=C/c1nnnc2cc(C(F)(F)F)ccc12

conformer: shape | ΔE (kcal/mol)
- 1: H18-O1-N2-C3 180°; N2-C3-C4-N5 -180°; C9-C10-C11-F12 -1° | 0.00
- 2: H18-O1-N2-C3 180°; N2-C3-C4-N5 -31°; C9-C10-C11-F12 -120° | 4.69

CC(C)(c1ccc(CCO)cc1)c1cccc(C=O)c1

- 1: C1-C2-C4-C5 172°; C6-C7-C8-C9 -93°; C7-C8-C9-O10 63°; C8-C9-O10-H33 -58°; C1-C2-C13-C14 -68° | 0.00
- 2: C1-C2-C4-C5 -10°; C6-C7-C8-C9 -95°; C7-C8-C9-O10 62°; C8-C9-O10-H33 -58°; C1-C2-C13-C14 106° | 0.19
- 3: C1-C2-C4-C5 -173°; C6-C7-C8-C9 -95°; C7-C8-C9-O10 62°; C8-C9-O10-H33 -58°; C1-C2-C13-C14 -107° | 0.29
- 4: C1-C2-C4-C5 -69°; C6-C7-C8-C9 -93°; C7-C8-C9-O10 62°; C8-C9-O10-H33 -59°; C1-C2-C13-C14 -10° | 0.34
- 5: C1-C2-C4-C5 -111°; C6-C7-C8-C9 -86°; C7-C8-C9-O10 -63°; C8-C9-O10-H33 64°; C1-C2-C13-C14 9° | 0.45

CC(C)[C@@H](Br)CC(F)(F)F

- 1: C1-C2-C4-Br5 61°; C2-C4-C6-C7 62°; C4-C6-C7-F8 48° | 0.00
- 2: C1-C2-C4-Br5 -64°; C2-C4-C6-C7 154°; C4-C6-C7-F8 64° | 0.82
- 3: C1-C2-C4-Br5 -72°; C2-C4-C6-C7 155°; C4-C6-C7-F8 -58° | 1.25
- 4: C1-C2-C4-Br5 60°; C2-C4-C6-C7 165°; C4-C6-C7-F8 -169° | 2.20
- 5: C1-C2-C4-Br5 155°; C2-C4-C6-C7 69°; C4-C6-C7-F8 -78° | 2.69